# (CsF)15 clusters by shape (machine-learned potential, ±0.4 kcal/mol), computed

| shape | neighbours per atom | length × width × height (Å) | energy above the lowest of the shapes tried (kcal/mol) |
| --- | --- | --- | --- |
| stack of 5 rings of 6 atoms | 3.6 | 11.4 × 5.9 × 5.1 | 11.0 |
| stack of 3 rings of 10 atoms | 3.3 | 9.3 × 9.0 × 5.7 | 40.3 |
| block of 2 × 3 × 5 atoms | 3.9 | 11.7 × 5.9 × 3.2 | 0.0 |

Lowest (Å):
Cs 0.018 0.285 0.482
F 0.254 0.200 3.255
Cs 0.016 0.138 6.133
F 0.256 0.197 9.012
Cs 0.033 0.272 11.787
F 0.205 3.076 0.417
Cs 0.088 3.069 3.302
F 0.234 3.069 6.137
Cs 0.093 3.066 8.972
F 0.222 3.062 11.857
Cs 0.011 5.866 0.495
F 0.250 5.937 3.267
Cs 0.014 6.001 6.143
F 0.259 5.934 9.019
Cs 0.029 5.853 11.792
F 2.665 0.340 0.555
Cs 3.106 0.142 3.285
F 2.779 0.241 6.129
Cs 3.108 0.135 8.972
F 2.680 0.323 11.704
Cs 3.110 3.082 0.294
F 2.997 3.075 3.205
Cs 3.181 3.073 6.132
F 3.003 3.065 9.060
Cs 3.128 3.063 11.971
F 2.659 5.822 0.565
Cs 3.102 6.006 3.295
F 2.777 5.905 6.139
Cs 3.111 5.996 8.982
F 2.676 5.805 11.713


# (KF)16 clusters by shape (from a machine-learned potential, ±0.4 kcal/mol)

shape                        neighbours per atom  length × width × height (Å)  energy above the lowest of the shapes tried (kcal/mol)
block of 2 × 2 × 8 atoms     3.8                  17.6 × 2.7 × 2.7             23.1
hollow cage                  3.0                  8.5 × 7.8 × 7.7              57.6
block of 2 × 4 × 4 atoms     4.0                  7.8 × 7.8 × 2.7              0.0
stack of 4 rings of 8 atoms  3.5                  7.6 × 6.2 × 6.2              30.4

Lowest (Å):
K (0.07, 0.20, 0.19); F (0.07, 0.13, 2.67); K (-0.01, 0.10, 5.23); F (0.15, 0.22, 7.72); F (0.08, 2.69, 0.12); K (-0.00, 2.70, 2.69); F (0.05, 2.67, 5.27); K (0.00, 2.71, 7.85); K (-0.01, 5.24, 0.08); F (0.04, 5.28, 2.67); K (-0.03, 5.25, 5.24); F (0.07, 5.27, 7.82); F (0.15, 7.73, 0.22); K (-0.00, 7.86, 2.71); F (0.07, 7.82, 5.26); K (0.08, 7.75, 7.75); F (2.50, 0.23, 0.21); K (2.65, 0.09, 2.70); F (2.58, 0.13, 5.25); K (2.57, 0.19, 7.74); K (2.66, 2.71, 0.08); F (2.63, 2.67, 2.66); K (2.68, 2.70, 5.24); F (2.58, 2.68, 7.82); F (2.58, 5.27, 0.12); K (2.67, 5.25, 2.69); F (2.61, 5.28, 5.27); K (2.65, 5.24, 7.85); K (2.57, 7.75, 0.19); F (2.58, 7.83, 2.68); K (2.65, 7.86, 5.23); F (2.50, 7.73, 7.72)


# LiBr clusters by size (errors not measured)

units	neighbours per atom	mean bond (Å)	binding energy per unit, from single units (kJ/mol)
2	2.0	2.35	101
3	2.0	2.33	121
4	3.0	2.46	145
5	2.8	2.44	144
6	3.0	2.45	155
8	3.5	2.52	159